## Computed reaction enthalpies from bond strengths (isolated molecules, 298.15 K, bond dissociation enthalpies in kJ/mol, ±1.9 kJ/mol)

ON=C(O)CCF + C (methane) → CC(CCF)=NO + O (water); broken C-O in ON=C(O)CCF 469.7, C-H in C (methane) 438.0; formed C-C in CC(CCF)=NO 408.8, O-H in O (water) 496.4; ΔH 907.7 - 905.2 = 2.5 kJ/mol

ON=C(O)C[SiH3] + CCl (chloromethane) → CC(O)=NO + [SiH3]CCl; broken C-C in ON=C(O)C[SiH3] 443.5, C-Cl in CCl (chloromethane) 349.7; formed C-C in CC(O)=NO 456.3, C-Cl in [SiH3]CCl 334.8; ΔH 793.2 - 791.1 = 2.1 kJ/mol

ON=CCC(F)(F)F + Cl (hydrogen chloride) → ON=C(Cl)CC(F)(F)F + [H][H] (hydrogen); broken C-H in ON=CCC(F)(F)F 445.1, Cl-H in Cl (hydrogen chloride) 431.1; formed C-Cl in ON=C(Cl)CC(F)(F)F 375.3, H-H in [H][H] (hydrogen) 435.4; ΔH 876.2 - 810.7 = 65.5 kJ/mol

ON=CCC(F)F + [H][H] (hydrogen) → F (hydrogen fluoride) + ON=CCCF; broken F-C in ON=CCC(F)F 507.6, H-H in [H][H] (hydrogen) 435.4; formed F-H in F (hydrogen fluoride) 570.3, C-H in ON=CCCF 418.1; ΔH 943.0 - 988.4 = -45.4 kJ/mol